Computed electron affinities of radicals (gas phase, 298.15 K, ±0.02 eV)

radical	anion	electron affinity (eV)
C=CC1CO[C](C(N)=O)C1	C=CC1CO[C-](C(N)=O)C1	0.984
C=CC1CO[C](C(=O)OC)C1	C=CC1CO[C-](C(=O)OC)C1	1.070
C=CC1CO[C](C(C)=O)C1	C=CC1CO[C-](C(C)=O)C1	1.145
C=CC1CO[C](C(=O)O)C1	C=CC1CO[C-](C(=O)O)C1	1.246
[CH2]C(=O)C1CC(C=C)CO1	C=CC1COC(C([CH2-])=O)C1	2.037
C=CC1COC(C([NH])=O)C1	C=CC1COC(C([NH-])=O)C1	3.064